**Enthalpies of isomers (calculated, isolated molecules, 298.15 K, ±3 kJ/mol)**

C13H18O:

isomer: enthalpy above the lowest of these (kJ/mol)
c1ccc(CCC[C@H]2CCOC2)cc1: 54.3
CC(C)C/C=C/c1cccc(CO)c1: 61.2
CC(=O)[C@H](C)CCCc1ccccc1: 0.0

C15H20ClN5O2S:

CSCOC#C[C@]1(Cl)CC[C@@H](CNc2nnc(C#N)[nH]2)C[C@H](C)O1: 237.7
CS(=O)(=O)c1cc(Cl)c(NC[C@H]2CCCCNC2)c2ncnnc12: 50.5
O=C(Oc1cnc(Cl)nn1)[C@]12NCCC[C@H]1[C@@H]1CCS[C@H]1CCN2: 0.0